Tautomeric equilibria (computed, isolated molecules, 298.15 K, ±0.5 kcal/mol)

tautomer A: tautomer B; ΔH (A to B) (kcal/mol); ΔG (A to B) (kcal/mol); B at equilibrium (%)
CC(C)C(O)C(=O)OCN(C)C: CC(C)C(O)=C(O)OCN(C)C; 25.9; 26.0; <1
CC(C)C(O)C(=O)OCN(C)C: CC(C)=C(O)C(O)OCN(C)C; 25.3; 24.6; <1
CC(C)C(O)C(=O)OCN(C)C: CC(C)C(=O)C(O)OCN(C)C; 15.2; 14.7; <1